Isomers, calculated (isolated molecules, 298.15 K)

C16H32FN5OSi (±1.4 kJ/mol)

| isomer | enthalpy above the lowest of these (kJ/mol) |
| --- | --- |
| C[Si](C)(C)[C@H]1CCC[C@]1(CCO)/N=N/[C@]1(F)NCC[C@@H]2NCN[C@@H]21 | 0 |
| C[Si](C)(C)[C@H]1CCC[C@]1(CCO)/N=N/[C@@]1(F)NCC[C@H]2NCN[C@@H]21 | 1 |

C3H4FNO3 (±0.8 kJ/mol)

| isomer | enthalpy above the lowest of these (kJ/mol) |
| --- | --- |
| O=[N+]([O-])/C=C/[C@H](O)F | 0 |
| O=[N+]([O-])/C=C\[C@H](O)F | 12 |

C10H11NO3 (±1 kJ/mol)

| isomer | enthalpy above the lowest of these (kJ/mol) |
| --- | --- |
| CC(=O)C/C(=N\O)Oc1ccccc1 | 0 |
| CC(=O)C/C(=N/O)Oc1ccccc1 | 3 |

C10H11NO4 (±1 kJ/mol)

| isomer | enthalpy above the lowest of these (kJ/mol) |
| --- | --- |
| O=C(O)C/C(COc1ccccc1)=N\O | 2 |
| O=C(O)C/C(COc1ccccc1)=N/O | 0 |

C10H10BrNO2 (±3 kJ/mol)

| isomer | enthalpy above the lowest of these (kJ/mol) |
| --- | --- |
| Nc1ccc(CC(=O)/C=C(\O)Br)cc1 | 54 |
| COc1ccc(CC(=O)/N=C\Br)cc1 | 130 |
| O=[N+]([O-])c1ccc([C@H]2CC[C@@H]2Br)cc1 | 356 |
| CC(=O)CNC(=O)c1cccc(Br)c1 | 4 |
| CC(=O)CC(=O)Nc1cccc(Br)c1 | 0 |
| C=C[C@H](Br)OC(=O)Cc1ccncc1 | 106 |

C11H13NO (±1 kJ/mol)

| isomer | enthalpy above the lowest of these (kJ/mol) |
| --- | --- |
| COc1ccc(/C=C/C=C/N)cc1 | 0 |
| COc1ccc(/C=C\C=C/N)cc1 | 9 |
| COc1ccc(/C=C\C=C\N)cc1 | 8 |
| COc1ccc(/C=C/C=C\N)cc1 | 1 |